Bond lengths and angles, calculated (gas phase, atoms numbered as in the SMILES, hydrogens last)

C=C=CCC(N)=O:

bond,length (Å)
C1=C2,1.308
C2=C3,1.307
C3-C4,1.503
C4-C5,1.518
C5-N6,1.359
C5=O7,1.215
C1-H8,1.081
C1-H9,1.081
C3-H10,1.083
C4-H11,1.089
C4-H12,1.093
N6-H13,1.000
N6-H14,1.004

angle,value (degrees)
C1-C2-C3,179.4
C2-C3-C4,123.2
C3-C4-C5,110.5
C4-C5-N6,115.5
C4-C5-O7,121.9
N6-C5-O7,122.5

C=C=CCC1CCC1:

bond,length (Å)
C1=C2,1.308
C2=C3,1.308
C3-C4,1.505
C4-C5,1.517
C5-C6,1.546
C6-C7,1.545
C7-C8,1.545
C8-C5,1.545
C1-H9,1.081
C1-H10,1.081
C3-H11,1.085
C4-H12,1.091
C4-H13,1.093
C5-H14,1.093
C6-H15,1.091
C6-H16,1.088
C7-H17,1.087
C7-H18,1.089
C8-H19,1.088
C8-H20,1.091

angle,value (degrees)
C1-C2-C3,179.4
C2-C3-C4,124.1
C3-C4-C5,111.7
C4-C5-C6,118.6
C4-C5-C8,118.2
C6-C5-C8,88.2
C5-C6-C7,88.3
C6-C7-C8,88.3
C7-C8-C5,88.3

C=C=CCCC:

bond,length (Å)
C1=C2,1.308
C2=C3,1.308
C3-C4,1.506
C4-C5,1.519
C5-C6,1.521
C1-H7,1.081
C1-H8,1.081
C3-H9,1.085
C4-H10,1.094
C4-H11,1.094
C5-H12,1.092
C5-H13,1.092
C6-H14,1.089
C6-H15,1.090
C6-H16,1.090

angle,value (degrees)
C1-C2-C3,179.9
C2-C3-C4,124.8
C3-C4-C5,114.4
C4-C5-C6,112.0

C=C=CCCC#N:

bond,length (Å)
C1=C2,1.308
C2=C3,1.308
C3-C4,1.504
C4-C5,1.526
C5-C6,1.462
C6#N7,1.156
C1-H8,1.081
C1-H9,1.081
C3-H10,1.084
C4-H11,1.091
C4-H12,1.091
C5-H13,1.089
C5-H14,1.090

angle,value (degrees)
C1-C2-C3,179.6
C2-C3-C4,124.6
C3-C4-C5,112.7
C4-C5-C6,111.3
C5-C6-N7,178.7

C=C=CCCC(=O)O:

bond,length (Å)
C1=C2,1.308
C2=C3,1.308
C3-C4,1.505
C4-C5,1.515
C5-C6,1.501
C6=O7,1.203
C6-O8,1.350
C1-H9,1.081
C1-H10,1.081
C3-H11,1.084
C4-H12,1.091
C4-H13,1.091
C5-H14,1.092
C5-H15,1.091
O8-H16,0.965

angle,value (degrees)
C1-C2-C3,179.6
C2-C3-C4,124.9
C3-C4-C5,113.1
C4-C5-C6,112.3
C5-C6-O7,126.1
C5-C6-O8,111.5
O7-C6-O8,122.4

C=C=CCN(C)C:

bond,length (Å)
C1=C2,1.308
C2=C3,1.307
C3-C4,1.502
C4-N5,1.456
N5-C6,1.451
N5-C7,1.452
C1-H8,1.081
C1-H9,1.081
C3-H10,1.084
C4-H11,1.102
C4-H12,1.092
C6-H13,1.102
C6-H14,1.089
C6-H15,1.089
C7-H16,1.089
C7-H17,1.102
C7-H18,1.087

angle,value (degrees)
C1-C2-C3,179.2
C2-C3-C4,123.8
C3-C4-N5,111.6
C4-N5-C6,110.0
C4-N5-C7,111.0
C6-N5-C7,110.0